# Conformers (calculated, isolated molecules, atoms numbered as in the SMILES, hydrogens last, machine-learned potential, ±0.1 kcal/mol)

## C[S@@](=O)/C=N/C[S@@](C)=O

conformer: shape | ΔE (kcal/mol)
1: C1-S2-C4-N5 40°; C4-N5-C6-S7 -80°; N5-C6-S7-C8 -59° | 0.00
2: C1-S2-C4-N5 93°; C4-N5-C6-S7 89°; N5-C6-S7-C8 -173° | 0.37
3: C1-S2-C4-N5 59°; C4-N5-C6-S7 114°; N5-C6-S7-C8 67° | 2.06

18
C[S@@](=O)/C=N/C[S@@](C)=O conformer 1, 0.00 kcal/mol
C 0.2540 -2.8965 -0.0690
S -0.6949 -1.9610 -1.2722
O -2.0051 -2.6282 -1.4430
C -1.0060 -0.5378 -0.2128
N -0.1164 -0.0695 0.5587
C -0.4518 1.1638 1.2126
S -0.1927 2.5598 0.0474
C 1.5509 2.2730 -0.2712
O -0.9195 2.1806 -1.1865
H 1.0906 -2.2868 0.2626
H -0.4024 -3.1499 0.7602
H 0.5987 -3.7934 -0.5759
H -2.0113 -0.1350 -0.3564
H 0.1734 1.3365 2.0863
H -1.5083 1.2449 1.4796
H 1.6818 1.2692 -0.6647
H 1.8475 3.0156 -1.0073
H 2.1115 2.4145 0.6514

18
C[S@@](=O)/C=N/C[S@@](C)=O conformer 2, 0.37 kcal/mol
C 0.5092 -0.4374 2.9389
S 1.9105 -1.1169 2.0321
O 1.8917 -2.5835 2.2274
C 1.1338 -0.8284 0.4376
N 1.3656 0.2416 -0.1952
C 0.5897 0.4327 -1.3911
S -0.9368 1.2968 -0.8593
C -1.7429 1.1799 -2.4593
O -1.6204 0.3422 0.0459
H 0.7274 -0.5852 3.9937
H 0.4222 0.6214 2.7041
H -0.3929 -0.9731 2.6516
H 0.4913 -1.6530 0.1107
H 0.2643 -0.5017 -1.8598
H 1.1137 1.0725 -2.0989
H -1.1594 1.7279 -3.1979
H -2.7243 1.6335 -2.3510
H -1.8427 0.1307 -2.7297

18
C[S@@](=O)/C=N/C[S@@](C)=O conformer 3, 2.06 kcal/mol
C -0.3780 0.7311 2.6473
S 1.2233 -0.0880 2.6232
O 1.1792 -1.2154 3.5788
C 1.0034 -0.8325 0.9929
N 0.8003 -0.1228 -0.0308
C 0.6510 -0.8074 -1.2920
S -1.0502 -0.5861 -1.9231
C -0.9103 1.1768 -2.2201
O -1.0625 -1.2507 -3.2446
H -0.4180 1.4198 1.8066
H -1.1582 -0.0238 2.5838
H -0.4376 1.2671 3.5907
H 1.1206 -1.9217 1.0178
H 0.7932 -1.8903 -1.2361
H 1.3156 -0.3793 -2.0420
H -0.1514 1.3293 -2.9854
H -0.6419 1.6753 -1.2911
H -1.8784 1.5185 -2.5762

## C[S@](=O)/C=N\C[S@@](C)=O

1: C1-S2-C4-N5 120°; C4-N5-C6-S7 -87°; N5-C6-S7-C8 -62° | 0.00
2: C1-S2-C4-N5 -124°; C4-N5-C6-S7 88°; N5-C6-S7-C8 -176° | 0.49
3: C1-S2-C4-N5 -98°; C4-N5-C6-S7 98°; N5-C6-S7-C8 64° | 3.56

18
C[S@](=O)/C=N\C[S@@](C)=O conformer 1, 0.00 kcal/mol
C -0.2104 1.9448 1.9646
S -1.1304 2.0812 0.4264
O -2.3066 1.1880 0.5081
C 0.1722 1.3928 -0.6251
N 0.1920 0.3779 -1.3840
C -0.8053 -0.6498 -1.2483
S -0.2217 -1.8424 0.0161
C 1.2632 -2.3743 -0.8425
O 0.2419 -1.0413 1.1766
H 0.7218 2.4996 1.8678
H -0.0333 0.8906 2.1588
H -0.8373 2.4025 2.7257
H 0.9896 2.1119 -0.7023
H -1.7736 -0.3148 -0.8834
H -0.8962 -1.2109 -2.1770
H 1.7744 -3.0560 -0.1680
H 1.8798 -1.5062 -1.0573
H 0.9800 -2.8939 -1.7564

18
C[S@](=O)/C=N\C[S@@](C)=O conformer 2, 0.49 kcal/mol
C 0.9722 -0.1170 -2.5253
S 0.3176 1.2164 -1.5191
O 0.7720 2.4855 -2.1403
C 1.5181 0.9815 -0.1699
N 1.3073 0.7787 1.0622
C -0.0340 0.5108 1.5072
S -0.3033 -1.2893 1.3750
C -2.0284 -1.2226 1.8651
O -0.2830 -1.5721 -0.0825
H 0.7826 -1.0623 -2.0241
H 0.4426 -0.0606 -3.4733
H 2.0338 0.0654 -2.6827
H 2.5300 1.1998 -0.5134
H -0.1370 0.7851 2.5559
H -0.8129 0.9770 0.8977
H -2.0972 -0.8907 2.8997
H -2.5632 -0.5526 1.1950
H -2.4174 -2.2330 1.7730

18
C[S@](=O)/C=N\C[S@@](C)=O conformer 3, 3.56 kcal/mol
C 1.3415 -1.4847 1.6598
S -0.0972 -2.2853 0.9309
O 0.2543 -3.7038 0.7055
C 0.1323 -1.5171 -0.7067
N -0.4266 -0.4925 -1.1940
C -1.2877 0.3070 -0.3570
S -0.3567 1.7391 0.2950
C -0.0555 2.5153 -1.2909
O -1.3477 2.5690 1.0117
H 2.2155 -1.7137 1.0533
H 1.1681 -0.4109 1.7166
H 1.4529 -1.9083 2.6552
H 0.7877 -2.1393 -1.3178
H -2.1120 0.7154 -0.9393
H -1.6708 -0.2023 0.5310
H 0.4974 1.8262 -1.9258
H -1.0181 2.7711 -1.7301
H 0.5225 3.4148 -1.0975

## C[S@@](=O)/C=N/Cc1ccc([N+](=O)[O-])cc1

1: C1-S2-C4-N5 57°; C4-N5-C6-C7 122°; N5-C6-C7-C8 58°; C9-C10-N11-O12 179° | 0.00
2: C1-S2-C4-N5 49°; C4-N5-C6-C7 125°; N5-C6-C7-C8 -129°; C9-C10-N11-O12 178° | 0.01
3: C1-S2-C4-N5 54°; C4-N5-C6-C7 118°; N5-C6-C7-C8 74°; C9-C10-N11-O12 1° | 0.10
4: C1-S2-C4-N5 61°; C4-N5-C6-C7 118°; N5-C6-C7-C8 -83°; C9-C10-N11-O12 179° | 0.26
5: C1-S2-C4-N5 47°; C4-N5-C6-C7 -118°; N5-C6-C7-C8 -104°; C9-C10-N11-O12 0° | 0.51

## C[S@@](=O)C/N=C/B(O)O

1: C1-S2-C4-N5 -58°; S2-C4-N5-C6 -83°; N5-C6-B7-O8 -1°; C6-B7-O8-H16 0°; C6-B7-O9-H17 180°; hydrogen bond O8-H···N5 2.28 Å | 0.00
2: C1-S2-C4-N5 -57°; S2-C4-N5-C6 -80°; N5-C6-B7-O8 5°; C6-B7-O8-H16 0°; C6-B7-O9-H17 2°; hydrogen bond O8-H···N5 2.28 Å | 1.98
3: C1-S2-C4-N5 63°; S2-C4-N5-C6 111°; N5-C6-B7-O8 -178°; C6-B7-O8-H16 -180°; C6-B7-O9-H17 -180° | 8.09
4: C1-S2-C4-N5 -178°; S2-C4-N5-C6 96°; N5-C6-B7-O8 180°; C6-B7-O8-H16 -179°; C6-B7-O9-H17 180° | 8.84

17
C[S@@](=O)C/N=C/B(O)O conformer 1, 0.00 kcal/mol
C -1.2762 1.3845 -1.6923
S -1.2598 -0.4011 -1.8833
O 0.1359 -0.7796 -2.2031
C -1.5093 -0.8299 -0.1154
N -0.4646 -0.2485 0.6736
C 0.6376 -0.9050 0.7328
B 1.8239 -0.2142 1.5103
O 1.6260 1.0125 2.0536
O 3.0087 -0.8598 1.6282
H -2.2497 1.6980 -1.3188
H -1.1052 1.7947 -2.6841
H -0.4792 1.6758 -1.0144
H -1.5003 -1.9234 -0.1148
H -2.4918 -0.4582 0.1714
H 0.7277 -1.8903 0.2689
H 0.7206 1.2894 1.8715
H 3.6556 -0.3449 2.1157

17
C[S@@](=O)C/N=C/B(O)O conformer 2, 1.98 kcal/mol
C 0.4956 -1.2663 2.0883
S 1.7468 -1.0908 0.8131
O 1.2452 -1.8245 -0.3730
C 1.4727 0.6907 0.4531
N 0.1073 0.8941 0.0720
C -0.1954 0.5950 -1.1392
B -1.7264 0.6875 -1.5382
O -2.6024 1.1605 -0.6252
O -2.1991 0.3170 -2.7545
H 0.7452 -0.6210 2.9291
H -0.4745 -1.0137 1.6702
H 0.5214 -2.3086 2.3947
H 1.7344 1.2491 1.3503
H 2.1867 0.8996 -0.3482
H 0.5886 0.2927 -1.8416
H -2.1226 1.3755 0.1820
H -1.5237 -0.0367 -3.3327

17
C[S@@](=O)C/N=C/B(O)O conformer 3, 8.09 kcal/mol
C -0.5737 1.5027 -2.2355
S -1.8198 0.4447 -1.5001
O -2.6326 -0.1092 -2.6080
C -0.6719 -0.8934 -1.0190
N 0.2748 -0.3960 -0.0572
C 0.1850 -0.8478 1.1357
B 1.1450 -0.3307 2.2723
O 0.9731 -0.9151 3.4915
O 2.0504 0.6349 1.9764
H -1.0836 2.3944 -2.5901
H -0.1248 0.9672 -3.0704
H 0.1696 1.7493 -1.4804
H -0.1722 -1.1973 -1.9389
H -1.3143 -1.7002 -0.6508
H -0.5654 -1.6104 1.3818
H 1.5484 -0.6008 4.1898
H 2.6118 0.9074 2.7029

17
C[S@@](=O)C/N=C/B(O)O conformer 4, 8.84 kcal/mol
C -3.0906 1.3009 0.3562
S -1.9026 0.0085 0.7464
O -1.9447 -0.9593 -0.3733
C -0.4397 1.0598 0.4394
N 0.7173 0.2343 0.6493
C 1.2289 -0.2870 -0.4012
B 2.4455 -1.2824 -0.3069
O 2.8933 -1.7677 -1.5002
O 2.9613 -1.5840 0.9109
H -4.0772 0.8525 0.4371
H -2.9185 1.6416 -0.6628
H -2.9933 2.1168 1.0706
H -0.4677 1.8768 1.1601
H -0.5465 1.4275 -0.5884
H 0.8172 -0.0527 -1.3901
H 3.6217 -2.3872 -1.4489
H 3.6957 -2.1985 0.9018

## C[S@@](=O)C/N=C/C#N

1: C1-S2-C4-N5 -57°; S2-C4-N5-C6 -79° | 0.00
2: C1-S2-C4-N5 -178°; S2-C4-N5-C6 86° | 2.08
3: C1-S2-C4-N5 63°; S2-C4-N5-C6 108° | 2.79

14
C[S@@](=O)C/N=C/C#N conformer 1, 0.00 kcal/mol
C -1.3661 -1.2674 -0.9275
S -0.1196 -1.6519 0.3053
O 1.1969 -1.5172 -0.3616
C -0.3023 -0.1264 1.3189
N -0.0863 1.0150 0.4833
C 1.1382 1.2756 0.2364
C 1.4566 2.3415 -0.6800
N 1.7592 3.1918 -1.4041
H -1.1128 -0.3319 -1.4171
H -2.3400 -1.2101 -0.4442
H -1.3481 -2.0903 -1.6372
H -1.3031 -0.1237 1.7446
H 0.4468 -0.2530 2.1047
H 1.9806 0.7481 0.6787

14
C[S@@](=O)C/N=C/C#N conformer 2, 2.08 kcal/mol
C 1.9270 1.6194 -0.1510
S 1.3662 -0.0866 -0.1854
O 1.2397 -0.5317 1.2213
C -0.3439 0.3332 -0.6921
N -1.0771 -0.9023 -0.7497
C -1.5767 -1.2858 0.3576
C -2.2819 -2.5416 0.4168
N -2.8711 -3.5325 0.5153
H 1.3060 2.1860 0.5399
H 1.8882 2.0347 -1.1567
H 2.9544 1.5991 0.2027
H -0.3105 0.7999 -1.6741
H -0.7089 1.0305 0.0684
H -1.5115 -0.7224 1.2870

14
C[S@@](=O)C/N=C/C#N conformer 3, 2.79 kcal/mol
C 1.9973 -0.0273 0.8704
S 1.2497 -1.0902 -0.3633
O 1.5821 -2.4843 -0.0020
C -0.4798 -0.8557 0.2002
N -0.8625 0.5215 0.0464
C -1.6920 0.7754 -0.8836
C -2.0922 2.1374 -1.1324
N -2.4461 3.2123 -1.3739
H 1.7834 -0.4422 1.8536
H 1.5954 0.9783 0.7683
H 3.0676 -0.0364 0.6823
H -0.4932 -1.1421 1.2508
H -1.0670 -1.5620 -0.3941
H -2.1426 0.0153 -1.5226